# Calculated vibrations (isolated molecules, harmonic)

## C=CN(C)[C@]1(/C=C\c2ncn[nH]2)[C@H](NO)N[C@@H]1SC, C11H18N6OS

Vibrational wavenumbers, cm⁻¹: 44, 51, 58, 65, 73, 118, 123, 147, 157, 168, 181, 189, 194, 226, 248, 254, 290, 297, 302, 331, 381, 393, 443, 472, 498, 533, 552, 580, 630, 637, 671, 692, 696, 710, 740, 754, 769, 805, 827, 833, 841, 910, 932, 976, 982, 984, 989, 995, 998, 1006, 1016, 1042, 1055, 1060, 1079, 1125, 1137, 1139, 1155, 1191, 1210, 1219, 1242, 1270, 1297, 1305, 1312, 1337, 1347, 1357, 1360, 1365, 1379, 1385, 1421, 1448, 1452, 1476, 1480, 1491, 1491, 1497, 1501, 1529, 1574, 1676, 1695, 2996, 3035, 3036, 3061, 3097, 3122, 3146, 3155, 3178, 3192, 3198, 3205, 3270, 3271, 3491, 3497, 3539, 3733
Zero-point energy: 796.0 kJ/mol
Entropy at 298.15 K (vibrations below 60 cm^-1 counted as 60): 590.3 J/(mol K)
Rotational constants (GHz): 0.600, 0.261, 0.238

## [N-]=[N+]=NC(=O)[C@H]1CCC[C@H](CN)C1, C8H14N4O

Vibrational wavenumbers, cm⁻¹: 28, 60, 72, 84, 148, 166, 188, 228, 237, 282, 295, 325, 390, 439, 479, 502, 513, 587, 614, 704, 781, 797, 839, 841, 872, 893, 916, 931, 979, 981, 1023, 1069, 1076, 1090, 1106, 1117, 1139, 1165, 1202, 1219, 1229, 1281, 1301, 1305, 1330, 1344, 1360, 1368, 1385, 1390, 1395, 1417, 1434, 1486, 1490, 1500, 1510, 1521, 1660, 1766, 2208, 2979, 3004, 3025, 3029, 3032, 3042, 3054, 3070, 3076, 3081, 3093, 3108, 3504, 3593
Zero-point energy: 602.6 kJ/mol
Entropy at 298.15 K (vibrations below 60 cm^-1 counted as 60): 472.1 J/(mol K)
Rotational constants (GHz): 1.326, 0.471, 0.375

## [N-]=[N+]=NC(=O)[C@H]1CCC[C@@H](CN)C1, C8H14N4O

Vibrational wavenumbers, cm⁻¹: 33, 62, 74, 103, 136, 160, 180, 225, 234, 265, 275, 342, 361, 438, 457, 510, 524, 543, 585, 689, 785, 794, 835, 859, 881, 902, 921, 952, 963, 999, 1031, 1065, 1087, 1090, 1104, 1127, 1156, 1175, 1196, 1222, 1243, 1285, 1296, 1304, 1326, 1327, 1346, 1369, 1378, 1384, 1403, 1416, 1431, 1488, 1494, 1494, 1509, 1516, 1660, 1768, 2208, 2976, 2982, 3009, 3020, 3025, 3030, 3036, 3058, 3080, 3081, 3095, 3103, 3505, 3591
Zero-point energy: 601.6 kJ/mol
Entropy at 298.15 K (vibrations below 60 cm^-1 counted as 60): 473.3 J/(mol K)
Rotational constants (GHz): 2.110, 0.351, 0.314

## NCNC(=O)CF, C3H7FN2O

Vibrational wavenumbers, cm⁻¹: 69, 110, 121, 198, 273, 381, 471, 475, 497, 620, 675, 833, 875, 976, 1042, 1065, 1078, 1142, 1251, 1263, 1309, 1390, 1406, 1417, 1492, 1493, 1568, 1671, 1747, 3087, 3088, 3141, 3149, 3516, 3604, 3651
Zero-point energy: 299.9 kJ/mol
Entropy at 298.15 K (vibrations below 60 cm^-1 counted as 60): 363.2 J/(mol K)
Rotational constants (GHz): 5.065, 1.592, 1.323

## Cc1c(NN)cc(CCCO)cc1[N+](=O)[O-], C10H15N3O3

Vibrational wavenumbers, cm⁻¹: 30, 52, 56, 82, 95, 126, 140, 176, 180, 194, 237, 250, 272, 307, 324, 349, 368, 373, 398, 420, 468, 512, 522, 540, 624, 663, 677, 722, 749, 778, 791, 802, 865, 882, 905, 913, 944, 971, 996, 1042, 1056, 1068, 1082, 1107, 1136, 1167, 1200, 1222, 1228, 1257, 1309, 1327, 1333, 1351, 1357, 1386, 1394, 1404, 1423, 1428, 1467, 1476, 1483, 1496, 1497, 1505, 1519, 1555, 1585, 1626, 1672, 1696, 3021, 3028, 3037, 3054, 3070, 3087, 3104, 3110, 3181, 3197, 3208, 3451, 3559, 3630, 3841
Zero-point energy: 671.0 kJ/mol
Entropy at 298.15 K (vibrations below 60 cm^-1 counted as 60): 536.0 J/(mol K)
Rotational constants (GHz): 0.677, 0.373, 0.264

## CC[C@H]1CCCC[C@H]1CC, C10H20

Vibrational wavenumbers, cm⁻¹: 56, 100, 130, 176, 203, 223, 242, 272, 306, 343, 383, 414, 450, 478, 548, 589, 735, 782, 807, 819, 861, 875, 912, 928, 953, 994, 1027, 1034, 1045, 1063, 1079, 1082, 1115, 1124, 1136, 1185, 1197, 1237, 1269, 1278, 1296, 1306, 1321, 1326, 1356, 1369, 1380, 1382, 1385, 1393, 1408, 1414, 1416, 1417, 1487, 1489, 1494, 1499, 1503, 1507, 1508, 1511, 1516, 1522, 2976, 3009, 3016, 3020, 3024, 3026, 3028, 3033, 3035, 3043, 3058, 3066, 3071, 3074, 3081, 3081, 3106, 3108, 3113, 3118
Zero-point energy: 746.1 kJ/mol
Entropy at 298.15 K (vibrations below 60 cm^-1 counted as 60): 423.5 J/(mol K)
Rotational constants (GHz): 1.454, 1.168, 0.772